Isomers, calculated (gas phase, 298.15 K, ±0.2 kcal/mol)

C14H19N3OS:

isomer,enthalpy above the lowest of these (kcal/mol)
O=C(Nc1ccccn1)N[C@@]12CCCC[C@H]1CCS2,6.0
O=C(Nc1ccccn1)N[C@@]12CCCC[C@@H]1CCS2,0.0

C4H12O3Si:

isomer,enthalpy above the lowest of these (kcal/mol)
OC[C@@H](O)[C@@H](O)C[SiH3],0.8
OC[C@@H](O)[C@H](O)C[SiH3],0.0

C6H9NO3:

isomer,enthalpy above the lowest of these (kcal/mol)
NC(=O)[C@@H](C=O)C[C@H]1CO1,0.1
NC(=O)[C@@H](C=O)C[C@@H]1CO1,0.0

C12H18N2:

isomer,enthalpy above the lowest of these (kcal/mol)
CN(C)C/C=N\CCc1ccccc1,3.2
CN(C)C/C=N/CCc1ccccc1,0.0